Conformers of CO[C@H]1C[C@@H]2CCS[C@@H]21, computed (isolated molecules, atoms numbered as in the SMILES, hydrogens last, ±0.004 eV)

| conformer | shape | relative energy (eV) |
| --- | --- | --- |
| 1 | C1-O2-C3-C4 -178° | 0.000 |
| 2 | C1-O2-C3-C4 79° | 0.028 |
| 3 | C1-O2-C3-C4 -176° | 0.036 |
| 4 | C1-O2-C3-C4 75° | 0.075 |
| 5 | C1-O2-C3-C4 -52° | 0.145 |